Calculated effects of one substituent (isolated molecules, 298.15 K, ±0.02 eV):

Bond dissociation enthalpy

substituent,molecule,product,bond dissociation enthalpy (eV)
fluoro,C=CCC(F)OC(C)=O,[CH2]C=C + CC(=O)O[CH]F,3.496
4-aminophenyl,C=CCC(OC(C)=O)c1ccc(N)cc1,[CH2]C=C + CC(=O)O[CH]c1ccc(N)cc1,2.726
methyl,C=CCC(C)OC(C)=O,[CH2]C=C + C[CH]OC(C)=O,3.229
ethyl,C=CCC(CC)OC(C)=O,[CH2]C=C + CC[CH]OC(C)=O,3.262
vinyl,C=CCC(C=C)OC(C)=O,[CH2]C=C + C=C[CH]OC(C)=O,2.598
H,C=CCCOC(C)=O,[CH2]C=C + [CH2]OC(C)=O,3.246
cyano,C=CCC(C#N)OC(C)=O,[CH2]C=C + CC(=O)O[CH]C#N,2.924

substituent,molecule,product,bond dissociation enthalpy (eV)
4-pyridyl,C=CC(N=C=O)c1ccncc1,[CH]=CC(N=C=O)c1ccncc1 + [H],4.864
dihydroxyboryl,C=CC(N=C=O)B(O)O,[CH]=CC(N=C=O)B(O)O + [H],4.841
methylthio,C=CC(N=C=O)SC,[CH]=CC(N=C=O)SC + [H],4.864
trimethylsilyl,C=CC(N=C=O)[Si](C)(C)C,[CH]=CC(N=C=O)[Si](C)(C)C + [H],4.828
cyclopropyl,C=CC(N=C=O)C1CC1,[CH]=CC(N=C=O)C1CC1 + [H],4.858
methoxymethyl,C=CC(COC)N=C=O,[CH]=CC(COC)N=C=O + [H],4.863
phenoxy,C=CC(N=C=O)Oc1ccccc1,[CH]=CC(N=C=O)Oc1ccccc1 + [H],4.872
2-thienyl,C=CC(N=C=O)c1cccs1,[CH]=CC(N=C=O)c1cccs1 + [H],4.866
cyanomethyl,C=CC(CC#N)N=C=O,[CH]=CC(CC#N)N=C=O + [H],4.849
4-chlorophenyl,C=CC(N=C=O)c1ccc(Cl)cc1,[CH]=CC(N=C=O)c1ccc(Cl)cc1 + [H],4.866
difluoromethyl,C=CC(N=C=O)C(F)F,[CH]=CC(N=C=O)C(F)F + [H],4.859
vinyl,C=CC(C=C)N=C=O,[CH]=CC(C=C)N=C=O + [H],4.836
phenyl,C=CC(N=C=O)c1ccccc1,[CH]=CC(N=C=O)c1ccccc1 + [H],4.849
4-fluorophenyl,C=CC(N=C=O)c1ccc(F)cc1,[CH]=CC(N=C=O)c1ccc(F)cc1 + [H],4.852
mercapto,C=CC(S)N=C=O,[CH]=CC(S)N=C=O + [H],4.865
propargyl,C#CCC(C=C)N=C=O,[CH]=CC(CC#C)N=C=O + [H],4.839
carboxymethyl,C=CC(CC(=O)O)N=C=O,[CH]=CC(CC(=O)O)N=C=O + [H],4.863
isopropenyl,C=CC(N=C=O)C(=C)C,[CH]=CC(N=C=O)C(=C)C + [H],4.817
methoxy,C=CC(N=C=O)OC,[CH]=CC(N=C=O)OC + [H],4.838
4-cyanophenyl,C=CC(N=C=O)c1ccc(C#N)cc1,[CH]=CC(N=C=O)c1ccc(C#N)cc1 + [H],4.836

Hydrolysis of the C(=O)-N bond with O

substituent,molecule,product,reaction enthalpy (eV)
hydroxymethyl,CN(C[N+](=O)[O-])C(=O)CCO,CNC[N+](=O)[O-] + O=C(O)CCO,0.126
trifluoromethyl,CN(C[N+](=O)[O-])C(=O)CC(F)(F)F,CNC[N+](=O)[O-] + O=C(O)CC(F)(F)F,0.090
ethyl,CCCC(=O)N(C)C[N+](=O)[O-],CCCC(=O)O + CNC[N+](=O)[O-],0.097
vinyl,C=CCC(=O)N(C)C[N+](=O)[O-],C=CCC(=O)O + CNC[N+](=O)[O-],0.098
benzyl,CN(C[N+](=O)[O-])C(=O)CCc1ccccc1,CNC[N+](=O)[O-] + O=C(O)CCc1ccccc1,0.116
carboxy,CN(C[N+](=O)[O-])C(=O)CC(=O)O,CNC[N+](=O)[O-] + O=C(O)CC(=O)O,0.147
cyclopropyl,CN(C[N+](=O)[O-])C(=O)CC1CC1,CNC[N+](=O)[O-] + O=C(O)CC1CC1,0.097
formyl,CN(C[N+](=O)[O-])C(=O)CC=O,CNC[N+](=O)[O-] + O=CCC(=O)O,0.121
dimethylphosphino,CN(C[N+](=O)[O-])C(=O)CP(C)C,CNC[N+](=O)[O-] + CP(C)CC(=O)O,0.116
methoxycarbonyl,COC(=O)CC(=O)N(C)C[N+](=O)[O-],CNC[N+](=O)[O-] + COC(=O)CC(=O)O,0.135
dimethylamino,CN(C)CC(=O)N(C)C[N+](=O)[O-],CN(C)CC(=O)O + CNC[N+](=O)[O-],0.151
amino,CN(C[N+](=O)[O-])C(=O)CN,CNC[N+](=O)[O-] + NCC(=O)O,0.102
fluoro,CN(C[N+](=O)[O-])C(=O)CF,CNC[N+](=O)[O-] + O=C(O)CF,0.111
acetoxy,CC(=O)OCC(=O)N(C)C[N+](=O)[O-],CC(=O)OCC(=O)O + CNC[N+](=O)[O-],0.107
methyl,CCC(=O)N(C)C[N+](=O)[O-],CCC(=O)O + CNC[N+](=O)[O-],0.096
methylsulfonyl,CN(C[N+](=O)[O-])C(=O)CS(C)(=O)=O,CNC[N+](=O)[O-] + CS(=O)(=O)CC(=O)O,0.196
propargyl,C#CCCC(=O)N(C)C[N+](=O)[O-],C#CCCC(=O)O + CNC[N+](=O)[O-],0.113
hydroxy,CN(C[N+](=O)[O-])C(=O)CO,CNC[N+](=O)[O-] + O=C(O)CO,0.145
acetyl,CC(=O)CC(=O)N(C)C[N+](=O)[O-],CC(=O)CC(=O)O + CNC[N+](=O)[O-],0.172
methylthio,CSCC(=O)N(C)C[N+](=O)[O-],CNC[N+](=O)[O-] + CSCC(=O)O,0.173